**Bond dissociation enthalpies, calculated (isolated molecules, 298.15 K, ±0.6 kcal/mol)**

**CS(=O)(=O)COC(=O)C[N+](=O)[O-]**

{"bond": "C-N", "radicals_formed": "[CH2]C(=O)OCS(C)(=O)=O + O=[N+][O-]", "bond_dissociation_enthalpy_kcal_per_mol": 51.2}
{"bond": "C-S", "radicals_formed": "C[S](=O)=O + [CH2]OC(=O)C[N+](=O)[O-]", "bond_dissociation_enthalpy_kcal_per_mol": 67.3}
{"bond": "C-S", "radicals_formed": "[CH3] + O=C(C[N+](=O)[O-])OC[S](=O)=O", "bond_dissociation_enthalpy_kcal_per_mol": 73.4}
{"bond": "C-C", "radicals_formed": "CS(=O)(=O)CO[C]=O + [CH2][N+](=O)[O-]", "bond_dissociation_enthalpy_kcal_per_mol": 89.1}
{"bond": "C-O", "radicals_formed": "[CH2]S(C)(=O)=O + [O]C(=O)C[N+](=O)[O-]", "bond_dissociation_enthalpy_kcal_per_mol": 90.5}
{"bond": "C-H", "radicals_formed": "CS(=O)(=O)COC(=O)[CH][N+](=O)[O-] + [H]", "bond_dissociation_enthalpy_kcal_per_mol": 98.9}
{"bond": "C-O", "radicals_formed": "CS(=O)(=O)C[O] + O=[C]C[N+](=O)[O-]", "bond_dissociation_enthalpy_kcal_per_mol": 99.4}
{"bond": "C-H", "radicals_formed": "CS(=O)(=O)[CH]OC(=O)C[N+](=O)[O-] + [H]", "bond_dissociation_enthalpy_kcal_per_mol": 101.5}
{"bond": "C-H", "radicals_formed": "[CH2]S(=O)(=O)COC(=O)C[N+](=O)[O-] + [H]", "bond_dissociation_enthalpy_kcal_per_mol": 105.0}

**CS(=O)(=O)C1CCC(=O)C(CO)C1**

{"bond": "C-S", "radicals_formed": "C[S](=O)=O + O=C1CC[CH]CC1CO", "bond_dissociation_enthalpy_kcal_per_mol": 71.1}
{"bond": "C-S", "radicals_formed": "[CH3] + O=C1CCC([S](=O)=O)CC1CO", "bond_dissociation_enthalpy_kcal_per_mol": 71.3}
{"bond": "C-C", "radicals_formed": "CS(=O)(=O)C1C[CH]C(=O)CC1 + [CH2]O", "bond_dissociation_enthalpy_kcal_per_mol": 80.7}
{"bond": "C-H", "radicals_formed": "CS(=O)(=O)C1CCC(=O)[C](CO)C1 + [H]", "bond_dissociation_enthalpy_kcal_per_mol": 90.5}
{"bond": "C-H", "radicals_formed": "CS(=O)(=O)C1C[CH]C(=O)C(CO)C1 + [H]", "bond_dissociation_enthalpy_kcal_per_mol": 91.9}
{"bond": "C-H", "radicals_formed": "CS(=O)(=O)C1CCC(=O)C([CH]O)C1 + [H]", "bond_dissociation_enthalpy_kcal_per_mol": 95.5}
{"bond": "C-H", "radicals_formed": "CS(=O)(=O)C1[CH]CC(=O)C(CO)C1 + [H]", "bond_dissociation_enthalpy_kcal_per_mol": 96.7}
{"bond": "C-H", "radicals_formed": "CS(=O)(=O)C1[CH]C(CO)C(=O)CC1 + [H]", "bond_dissociation_enthalpy_kcal_per_mol": 96.9}
{"bond": "C-H", "radicals_formed": "CS(=O)(=O)[C]1CCC(=O)C(CO)C1 + [H]", "bond_dissociation_enthalpy_kcal_per_mol": 96.9}
{"bond": "C-O", "radicals_formed": "[CH2]C1CC(S(C)(=O)=O)CCC1=O + [OH]", "bond_dissociation_enthalpy_kcal_per_mol": 97.4}
{"bond": "C-H", "radicals_formed": "[CH2]S(=O)(=O)C1CCC(=O)C(CO)C1 + [H]", "bond_dissociation_enthalpy_kcal_per_mol": 104.7}
{"bond": "O-H", "radicals_formed": "CS(=O)(=O)C1CCC(=O)C(C[O])C1 + [H]", "bond_dissociation_enthalpy_kcal_per_mol": 108.2}

**[N-]=[N+]=NC(=O)CC(=O)OCN**

{"bond": "C-N", "radicals_formed": "[N]=[N+]=[N-] + NCOC(=O)C[C]=O", "bond_dissociation_enthalpy_kcal_per_mol": 79.2}
{"bond": "C-C", "radicals_formed": "[N-]=[N+]=N[C]=O + [CH2]C(=O)OCN", "bond_dissociation_enthalpy_kcal_per_mol": 84.7}
{"bond": "C-C", "radicals_formed": "[CH2]C(=O)N=[N+]=[N-] + NCO[C]=O", "bond_dissociation_enthalpy_kcal_per_mol": 85.8}
{"bond": "C-O", "radicals_formed": "[N-]=[N+]=NC(=O)CC([O])=O + [CH2]N", "bond_dissociation_enthalpy_kcal_per_mol": 90.3}
{"bond": "C-N", "radicals_formed": "[CH2]OC(=O)CC(=O)N=[N+]=[N-] + [NH2]", "bond_dissociation_enthalpy_kcal_per_mol": 92.5}
{"bond": "C-H", "radicals_formed": "[N-]=[N+]=NC(=O)[CH]C(=O)OCN + [H]", "bond_dissociation_enthalpy_kcal_per_mol": 95.5}
{"bond": "C-H", "radicals_formed": "[N-]=[N+]=NC(=O)CC(=O)O[CH]N + [H]", "bond_dissociation_enthalpy_kcal_per_mol": 98.5}
{"bond": "C-O", "radicals_formed": "[N-]=[N+]=NC(=O)C[C]=O + NC[O]", "bond_dissociation_enthalpy_kcal_per_mol": 100.8}
{"bond": "N-H", "radicals_formed": "[N-]=[N+]=NC(=O)CC(=O)OC[NH] + [H]", "bond_dissociation_enthalpy_kcal_per_mol": 104.9}

**Cc1cccc(C=CCC(=O)O)c1**

{"bond": "C-C", "radicals_formed": "[CH2]C=Cc1cccc(C)c1 + O=[C]O", "bond_dissociation_enthalpy_kcal_per_mol": 73.3}
{"bond": "C-H", "radicals_formed": "Cc1cccc(C=C[CH]C(=O)O)c1 + [H]", "bond_dissociation_enthalpy_kcal_per_mol": 76.7}
{"bond": "C-H", "radicals_formed": "[CH2]c1cccc(C=CCC(=O)O)c1 + [H]", "bond_dissociation_enthalpy_kcal_per_mol": 89.6}
{"bond": "C-C", "radicals_formed": "[CH]=Cc1cccc(C)c1 + [CH2]C(=O)O", "bond_dissociation_enthalpy_kcal_per_mol": 96.8}
{"bond": "C-C", "radicals_formed": "[CH3] + O=C(O)CC=Cc1c[c]ccc1", "bond_dissociation_enthalpy_kcal_per_mol": 103.2}
{"bond": "C-H", "radicals_formed": "Cc1cccc([C]=CCC(=O)O)c1 + [H]", "bond_dissociation_enthalpy_kcal_per_mol": 104.6}
{"bond": "C-O", "radicals_formed": "Cc1cccc(C=CC[C]=O)c1 + [OH]", "bond_dissociation_enthalpy_kcal_per_mol": 109.0}
{"bond": "O-H", "radicals_formed": "Cc1cccc(C=CCC([O])=O)c1 + [H]", "bond_dissociation_enthalpy_kcal_per_mol": 109.5}
{"bond": "C-H", "radicals_formed": "Cc1cccc(C=[C]CC(=O)O)c1 + [H]", "bond_dissociation_enthalpy_kcal_per_mol": 110.5}
{"bond": "C-H", "radicals_formed": "Cc1[c]c(C=CCC(=O)O)ccc1 + [H]", "bond_dissociation_enthalpy_kcal_per_mol": 112.1}
{"bond": "C-H", "radicals_formed": "Cc1c[c]cc(C=CCC(=O)O)c1 + [H]", "bond_dissociation_enthalpy_kcal_per_mol": 112.5}
{"bond": "C-H", "radicals_formed": "Cc1cc[c]c(C=CCC(=O)O)c1 + [H]", "bond_dissociation_enthalpy_kcal_per_mol": 112.6}
{"bond": "C-H", "radicals_formed": "Cc1[c]ccc(C=CCC(=O)O)c1 + [H]", "bond_dissociation_enthalpy_kcal_per_mol": 112.7}
{"bond": "C-C", "radicals_formed": "Cc1c[c]ccc1 + [CH]=CCC(=O)O", "bond_dissociation_enthalpy_kcal_per_mol": 116.7}